# Tautomers (calculated, gas phase, 298.15 K, machine-learned potential, ±0.03 eV)

tautomer A: tautomer B | ΔH (A to B) (eV) | ΔG (A to B) (eV)
OC(O)=CC1CCC(c2ccco2)=C1O: O=C(O)CC1CCC(c2ccco2)C1=O | -1.180 | -1.183
OC(O)=CC1=C(O)C(c2ccco2)CC1: O=C(O)CC1CCC(c2ccco2)C1=O | -1.208 | -1.208
O=C(O)CC1CCC(c2ccco2)=C1O: O=C(O)CC1CCC(c2ccco2)C1=O | -0.159 | -0.139
O=C1C(C=C(O)O)CCC1c1ccco1: O=C(O)CC1CCC(c2ccco2)C1=O | -0.944 | -0.946
O=C(O)C=C1CCC(C2C=CNC=C2)=C1O: O=C(O)CC1CCC(c2ccncc2)C1=O | -1.278 | -1.242
O=C1C(C=C(O)O)CCC1c1ccncc1: O=C(O)CC1CCC(c2ccncc2)C1=O | -0.966 | -0.964
O=C1C(C=C(O)O)C=CC1C1C=CNC=C1: O=C(O)CC1CCC(c2ccncc2)C1=O | -2.201 | -2.187
O=C(O)CC1=C(O)C(c2ccncc2)CC1: O=C(O)CC1CCC(c2ccncc2)C1=O | -0.385 | -0.367
OC1=C(c2ccccc2)CCC1Br: O=C1C(Br)CCC1c1ccccc1 | -0.143 | -0.135
OC1=C(Br)CCC1c1ccccc1: O=C1C(Br)CCC1c1ccccc1 | -0.340 | -0.324
OC1=C(C(F)F)CCC1C1CO1: O=C1C(C(F)F)CCC1C1CO1 | -0.298 | -0.301
OC1=C(C2CO2)CCC1C(F)F: O=C1C(C(F)F)CCC1C1CO1 | -0.233 | -0.226
OC1=C(CCl)CCC1c1cccs1: O=C1C(CCl)CCC1c1cccs1 | -0.338 | -0.320
OC1=C(c2cccs2)CCC1CCl: O=C1C(CCl)CCC1c1cccs1 | -0.190 | -0.192
OC1=C(CF)CCC1CF: O=C1C(CF)CCC1CF | -0.408 | -0.378